**Isomers of C10H16O3S (calculated, gas phase, 298.15 K, machine-learned potential, ±3 kJ/mol)**

isomer	ΔH relative to the lowest isomer listed (kJ/mol)
C=C[C@H]1SCC[C@@H]1O[C@@H](C)C(=O)OC	56.0
C=C[C@H](OC/C=C\CC(C)=O)[S@@](C)=O	209.5
COC(=O)[C@]12OCCCC[C@H]1CCS2	0.0
C=C/C=C(\C(=O)C(C)(C)C)S(C)(=O)=O	110.4